**Electron affinities of radicals, calculated (isolated molecules, 298.15 K, ±2 kJ/mol)**

| radical | anion | electron affinity (kJ/mol) |
| --- | --- | --- |
| CS(=O)(=O)CN=CC[NH] | CS(=O)(=O)CN=CC[NH-] | 162 |
| CP[O] | CP[O-] | 163 |
| CS(=O)(=O)[CH]N=CCN | CS(=O)(=O)[CH-]N=CCN | 214 |
| [CH2]S(=O)(=O)CN=CCN | [CH2-]S(=O)(=O)CN=CCN | 230 |
| [O]Cc1ccnc(O)c1 | [O-]Cc1ccnc(O)c1 | 232 |
| [O]c1cc(CO)ccn1 | [O-]c1cc(CO)ccn1 | 277 |